**Calculated conformers of CCCC(=S)c1ccc(C)cc1 (gas phase, atoms numbered as in the SMILES, hydrogens last, machine-learned potential, ±0.1 kcal/mol)**

conformer,shape,energy above the lowest (kcal/mol)
1,C1-C2-C3-C4 -179°; C2-C3-C4-S5 -95°; C3-C4-C6-C7 -2°,0.00
2,C1-C2-C3-C4 -179°; C2-C3-C4-S5 -101°; C3-C4-C6-C7 7°,0.02
3,C1-C2-C3-C4 59°; C2-C3-C4-S5 -113°; C3-C4-C6-C7 -158°,0.15
4,C1-C2-C3-C4 62°; C2-C3-C4-S5 -113°; C3-C4-C6-C7 -158°,0.15